Bond strengths (calculated, isolated molecules, 298.15 K, from a machine-learned potential, ±0.5 kcal/mol):

C#CCCC(O)C(O)C1CO1:

bond,radicals formed,bond dissociation enthalpy (kcal/mol)
C-H,[C]#CCCC(O)C(O)C1CO1 + [H],133.9
C-C,[C]#C + [CH2]CC(O)C(O)C1CO1,126.1
O-H,C#CCCC(O)C([O])C1CO1 + [H],109.0
O-H,C#CCCC([O])C(O)C1CO1 + [H],107.6
C-H,C#CCCC(O)C(O)C1[CH]O1 + [H],105.2
C-H,C#CCCC(O)C(O)[C]1CO1 + [H],104.0
C-H,C#CC[CH]C(O)C(O)C1CO1 + [H],101.7
C-O,C#CCC[CH]C(O)C1CO1 + [OH],98.3
C-O,C#CCCC(O)[CH]C1CO1 + [OH],96.8
C-H,C#CCC[C](O)C(O)C1CO1 + [H],95.6
C-H,C#CCCC(O)[C](O)C1CO1 + [H],94.2
C-C,C#CCCC(O)[CH]O + [CH]1CO1,94.1
C-H,C#C[CH]CC(O)C(O)C1CO1 + [H],89.8
C-C,C#CC[CH2] + O[CH]C(O)C1CO1,88.6
C-C,C#CCC[CH]O + O[CH]C1CO1,82.1
C-C,C#C[CH2] + [CH2]C(O)C(O)C1CO1,80.2

C=C(C)C(O)C(C)O:

bond,radicals formed,bond dissociation enthalpy (kcal/mol)
C-H,[CH]=C(C)C(O)C(C)O + [H],112.1
O-H,C=C(C)C([O])C(C)O + [H],106.5
O-H,C=C(C)C(O)C(C)[O] + [H],106.5
C-H,[CH2]C(O)C(O)C(=C)C + [H],102.9
C-C,C=[C]C(O)C(C)O + [CH3],100.4
C-O,C=C(C)C(O)[CH]C + [OH],97.7
C-C,C=[C]C + CC(O)[CH]O,96.5
C-H,C=C(C)C(O)[C](C)O + [H],93.6
C-H,[CH2]C(=C)C(O)C(C)O + [H],88.6
C-C,C=C(C)C(O)[CH]O + [CH3],88.0
C-O,C=C(C)[CH]C(C)O + [OH],85.5
C-H,C=C(C)[C](O)C(C)O + [H],82.7
C-C,C=C(C)[CH]O + C[CH]O,71.6

C=C(C)C(O)C(O)C[SiH3]:

bond,radicals formed,bond dissociation enthalpy (kcal/mol)
C-H,[CH]=C(C)C(O)C(O)C[SiH3] + [H],112.1
O-H,C=C(C)C(O)C([O])C[SiH3] + [H],106.5
O-H,C=C(C)C([O])C(O)C[SiH3] + [H],106.5
C-C,C=[C]C(O)C(O)C[SiH3] + [CH3],100.7
C-H,C=C(C)C(O)C(O)[CH][SiH3] + [H],98.0
C-O,C=C(C)C(O)[CH]C[SiH3] + [OH],96.2
C-C,C=[C]C + O[CH]C(O)C[SiH3],96.1
C-H,C=C(C)C(O)[C](O)C[SiH3] + [H],92.9
Si-H,C=C(C)C(O)C(O)C[SiH2] + [H],92.9
C-H,[CH2]C(=C)C(O)C(O)C[SiH3] + [H],88.6
C-Si,[CH2]C(O)C(O)C(=C)C + [SiH3],87.5
C-O,C=C(C)[CH]C(O)C[SiH3] + [OH],85.7
C-C,C=C(C)C(O)[CH]O + [CH2][SiH3],85.3
C-H,C=C(C)[C](O)C(O)C[SiH3] + [H],83.2
C-C,C=C(C)[CH]O + O[CH]C[SiH3],71.2

C=CC(O)C(C)O:

bond,radicals formed,bond dissociation enthalpy (kcal/mol)
C-H,[CH]=CC(O)C(C)O + [H],111.2
C-H,C=[C]C(O)C(C)O + [H],109.1
O-H,C=CC(O)C(C)[O] + [H],107.9
O-H,C=CC([O])C(C)O + [H],106.9
C-H,[CH2]C(O)C(O)C=C + [H],102.8
C-C,[CH]=C + CC(O)[CH]O,98.6
C-O,C=CC(O)[CH]C + [OH],98.0
C-H,C=CC(O)[C](C)O + [H],94.0
C-C,C=CC(O)[CH]O + [CH3],87.8
C-O,C=C[CH]C(C)O + [OH],84.1
C-H,C=C[C](O)C(C)O + [H],83.8
C-C,C=C[CH]O + C[CH]O,69.9

C=CCC(O)C(C)O:

bond,radicals formed,bond dissociation enthalpy (kcal/mol)
C-H,[CH]=CCC(O)C(C)O + [H],111.7
C-H,C=[C]CC(O)C(C)O + [H],108.0
O-H,C=CCC([O])C(C)O + [H],107.9
O-H,C=CCC(O)C(C)[O] + [H],107.2
C-H,[CH2]C(O)C(O)CC=C + [H],102.6
C-C,[CH]=C + [CH2]C(O)C(C)O,102.2
C-O,C=CC[CH]C(C)O + [OH],98.4
C-O,C=CCC(O)[CH]C + [OH],97.8
C-H,C=CC[C](O)C(C)O + [H],95.4
C-H,C=CCC(O)[C](C)O + [H],94.3
C-H,C=C[CH]C(O)C(C)O + [H],87.8
C-C,C=CCC(O)[CH]O + [CH3],87.3
C-C,C=CC[CH]O + C[CH]O,84.9
C-C,[CH2]C=C + CC(O)[CH]O,74.3

C=CCC(O)C(O)C#CC:

bond,radicals formed,bond dissociation enthalpy (kcal/mol)
C-C,[C]#CC(O)C(O)CC=C + [CH3],125.9
C-C,C=CCC(O)[CH]O + [C]#CC,118.8
C-H,[CH]=CCC(O)C(O)C#CC + [H],111.1
C-H,C=[C]CC(O)C(O)C#CC + [H],107.8
O-H,C=CCC([O])C(O)C#CC + [H],107.2
O-H,C=CCC(O)C([O])C#CC + [H],106.1
C-C,[CH]=C + [CH2]C(O)C(O)C#CC,101.3
C-O,C=CC[CH]C(O)C#CC + [OH],98.8
C-H,C=CC[C](O)C(O)C#CC + [H],94.8
C-H,[CH2]C#CC(O)C(O)CC=C + [H],91.2
C-H,C=C[CH]C(O)C(O)C#CC + [H],87.5
C-O,C=CCC(O)[CH]C#CC + [OH],84.9
C-H,C=CCC(O)[C](O)C#CC + [H],83.6
C-C,[CH2]C=C + CC#CC(O)[CH]O,73.8
C-C,C=CC[CH]O + CC#C[CH]O,73.2